## Bonds broken and formed (calculated, gas phase, 298.15 K, bond dissociation enthalpies in kcal/mol, from a machine-learned potential, ±0.6 kcal/mol)

C#CCC1CCC(C2CCC2)C1=O + ammonia (N) → aminomethylacetylene (C#CCN) + O=C1CCCC1C1CCC1
Broken: C-C in C#CCC1CCC(C2CCC2)C1=O 70.7, N-H in ammonia (N) 107.2
Formed: C-N in aminomethylacetylene (C#CCN) 73.8, C-H in O=C1CCCC1C1CCC1 91.5
ΔH = 177.9 - 165.3 = 12.6 kcal/mol

COC(=O)c1cocc1OC + chlorine (ClCl) → COC(=O)c1c(OC)coc1Cl + hydrogen chloride (Cl)
Broken: C-H in COC(=O)c1cocc1OC 120.5, Cl-Cl in chlorine (ClCl) 57.8
Formed: C-Cl in COC(=O)c1c(OC)coc1Cl 100.5, H-Cl in hydrogen chloride (Cl) 103.0
ΔH = 178.3 - 203.5 = -25.2 kcal/mol

COC(=O)c1ccnc(CN)c1 + hydrogen chloride (Cl) → NCl + COC(=O)c1ccnc(C)c1
Broken: N-C in COC(=O)c1ccnc(CN)c1 74.9, Cl-H in hydrogen chloride (Cl) 103.0
Formed: N-Cl in NCl 61.3, C-H in COC(=O)c1ccnc(C)c1 91.1
ΔH = 177.9 - 152.4 = 25.5 kcal/mol